Computed effects of one substituent (isolated molecules, 298.15 K, ±0.6 kcal/mol)

**Bond dissociation enthalpy**

substituent: molecule; product; bond dissociation enthalpy (kcal/mol)
carboxy: Cc1ccc2ccc(C(=O)O)cc2n1; Cc1c[c]c2ccc(C(=O)O)cc2n1 + [H]; 112.5
ethyl: CCc1ccc2ccc(C)nc2c1; CCc1ccc2[c]cc(C)nc2c1 + [H]; 112.1
hydroxy: Cc1ccc2ccc(O)cc2n1; Cc1c[c]c2ccc(O)cc2n1 + [H]; 112.2
nitro: Cc1ccc2ccc([N+](=O)[O-])cc2n1; Cc1c[c]c2ccc([N+](=O)[O-])cc2n1 + [H]; 112.7
acetyl: CC(=O)c1ccc2ccc(C)nc2c1; CC(=O)c1ccc2[c]cc(C)nc2c1 + [H]; 112.5
trifluoromethyl: Cc1ccc2ccc(C(F)(F)F)cc2n1; Cc1c[c]c2ccc(C(F)(F)F)cc2n1 + [H]; 112.6
acetoxy: CC(=O)Oc1ccc2ccc(C)nc2c1; CC(=O)Oc1ccc2[c]cc(C)nc2c1 + [H]; 112.4
phenyl: Cc1ccc2ccc(-c3ccccc3)cc2n1; Cc1c[c]c2ccc(-c3ccccc3)cc2n1 + [H]; 112.2
vinyl: C=Cc1ccc2ccc(C)nc2c1; C=Cc1ccc2[c]cc(C)nc2c1 + [H]; 112.3
hydroxymethyl: Cc1ccc2ccc(CO)cc2n1; Cc1c[c]c2ccc(CO)cc2n1 + [H]; 112.3
chloro: Cc1ccc2ccc(Cl)cc2n1; Cc1c[c]c2ccc(Cl)cc2n1 + [H]; 112.4
methoxy: COc1ccc2ccc(C)nc2c1; COc1ccc2[c]cc(C)nc2c1 + [H]; 112.2

**Deprotonation enthalpy**

substituent: molecule; product; deprotonation enthalpy (kcal/mol)
formyl: O=Cc1ccc(-c2ccccc2)[nH]1; O=Cc1ccc(-c2ccccc2)[n-]1; 337.8
trifluoromethyl: FC(F)(F)c1ccc(-c2ccccc2)[nH]1; FC(F)(F)c1ccc(-c2ccccc2)[n-]1; 334.9
methyl: Cc1ccc(-c2ccccc2)[nH]1; Cc1ccc(-c2ccccc2)[n-]1; 349.2
ethynyl: C#Cc1ccc(-c2ccccc2)[nH]1; C#Cc1ccc(-c2ccccc2)[n-]1; 342.0
vinyl: C=Cc1ccc(-c2ccccc2)[nH]1; C=Cc1ccc(-c2ccccc2)[n-]1; 344.5
H: c1ccc(-c2ccc[nH]2)cc1; c1ccc(-c2ccc[n-]2)cc1; 348.9
cyclopropyl: c1ccc(-c2ccc(C3CC3)[nH]2)cc1; c1ccc(-c2ccc(C3CC3)[n-]2)cc1; 346.7
cyano: N#Cc1ccc(-c2ccccc2)[nH]1; N#Cc1ccc(-c2ccccc2)[n-]1; 331.8
nitro: O=[N+]([O-])c1ccc(-c2ccccc2)[nH]1; O=[N+]([O-])c1ccc(-c2ccccc2)[n-]1; 330.1
benzyl: c1ccc(Cc2ccc(-c3ccccc3)[nH]2)cc1; c1ccc(Cc2ccc(-c3ccccc3)[n-]2)cc1; 345.5
chloro: Clc1ccc(-c2ccccc2)[nH]1; Clc1ccc(-c2ccccc2)[n-]1; 338.5
methylthio: CSc1ccc(-c2ccccc2)[nH]1; CSc1ccc(-c2ccccc2)[n-]1; 343.0